**Geometry (computed, gas phase, Å, at the energy minimum)**

CC(=O)C[C@H]1CC(=O)OC1=O, C7H8O4

19
CC(=O)C[C@H]1CC(=O)OC1=O C7H8O4
C -0.21 -1.04 0.37
C 1.53 -2.11 -1.19
H 2.39 -1.85 -1.79
C -1.56 0.87 -0.52
H 1.83 -2.73 -0.34
H -0.23 1.61 2.31
C -0.45 2.60 0.45
O -2.21 0.32 -1.35
H -1.73 0.04 1.40
O -1.33 2.23 -0.55
O 1.05 0.22 -1.20
H 0.84 -2.70 -1.79
C -0.06 1.40 1.26
H 0.27 -1.46 1.25
H 1.01 1.23 1.11
C 0.83 -0.87 -0.72
H -0.94 -1.78 0.03
C -0.91 0.26 0.71
O -0.12 3.74 0.58

Rotational constants (GHz): 1.968, 0.830, 0.736

O=C(O)[C@H](CO)Cc1ccco1, C8H10O4

22
O=C(O)[C@H](CO)Cc1ccco1 C8H10O4
H 2.77 1.77 -0.39
H 0.21 -2.24 -0.13
O -1.50 -0.78 1.13
O 2.46 0.85 -0.44
O -0.63 0.20 -3.21
O 0.78 1.93 -1.45
H -3.08 -0.11 2.29
H -1.15 1.24 3.67
H 1.65 -1.40 0.42
H -1.37 0.23 -1.28
H 1.33 -1.01 -1.95
H 1.19 0.57 2.39
C 1.27 0.90 -1.07
C -0.71 -0.36 -1.92
C -0.15 -0.59 1.14
C 0.19 0.25 2.15
H -0.38 1.12 -3.10
H -1.13 -1.35 -2.02
C 0.66 -0.48 -1.26
C 0.63 -1.26 0.06
C -1.03 0.60 2.82
C -2.01 -0.06 2.16

Rotational constants (GHz): 1.440, 0.694, 0.580

CCOCCc1cnc2sc(Oc3n[nH]cc3C(=O)O)nc2n1, C13H13N5O4S

36
CCOCCc1cnc2sc(Oc3n[nH]cc3C(=O)O)nc2n1 C13H13N5O4S
H 0.13 -2.38 -1.16
C 0.18 1.50 -0.91
C -0.94 2.25 -1.32
H -1.03 -5.10 -1.15
H 0.00 0.15 4.42
H -2.61 -5.08 -1.96
H 0.99 -1.46 -3.31
H 3.37 1.73 4.46
N 0.47 0.33 -1.47
H 4.65 3.61 3.32
O 0.86 4.00 1.38
H -0.65 -1.53 -3.98
C -0.40 -2.53 -2.10
C 0.56 1.60 3.38
O -1.80 -2.51 -1.89
N 3.70 3.35 3.13
N -1.77 1.87 -2.27
H -2.13 0.34 -3.61
H -2.50 -5.36 -0.21
N 3.02 4.05 2.19
C -0.36 -0.07 -2.44
H -0.08 -3.49 -2.53
C 1.84 3.49 2.19
N 0.93 2.06 0.10
C 1.72 2.43 3.11
C -2.21 -3.31 -0.79
C 2.97 2.38 3.70
H -3.26 -3.05 -0.63
H -1.65 -3.02 0.10
O 0.82 0.64 4.30
S -1.05 3.71 -0.38
C 0.39 3.18 0.43
C -0.07 -1.40 -3.06
O -0.52 1.72 2.87
C -1.47 0.69 -2.83
C -2.08 -4.80 -1.05

Rotational constants (GHz): 0.369, 0.136, 0.114

COCO[C@H]1OCCCC[C@H]1Cl, C8H15ClO3

27
COCO[C@H]1OCCCC[C@H]1Cl C8H15ClO3
H -0.58 1.41 2.98
C -2.50 -0.49 0.84
C -1.64 -1.18 -0.19
H -0.83 -0.32 2.85
H -2.67 -1.17 1.68
O 1.76 -0.57 -0.30
O -0.30 -1.40 0.26
O 1.36 -0.01 -2.53
H -1.62 -0.60 -1.12
H 1.04 -1.82 -1.76
H 0.01 0.46 -0.51
H -2.69 1.29 2.01
H 2.77 -1.34 -1.83
Cl 1.82 -0.36 2.58
H -2.04 -2.17 -0.42
H 3.29 0.65 -2.90
H 1.96 1.73 -3.37
C -0.69 0.59 2.27
C 1.75 -1.01 -1.64
H 2.40 1.56 -1.66
C 0.64 0.46 1.52
C 0.49 -0.24 0.18
H -3.48 -0.30 0.39
H 1.07 1.44 1.32
H -1.71 1.52 0.58
C -1.92 0.82 1.39
C 2.31 1.04 -2.61

Rotational constants (GHz): 0.975, 0.620, 0.460